Distorted molecules: calculated positions (Å), displacements from the relaxed shape (Å), forces (eV/Å, ±0.009) and work on the way back, half of force times distance (eV); atoms in the order of the SMILES, hydrogens last

**C=C[C@H](N/C=C/[Si](C)(C)C)C(=O)O**

30
positions, displacements, forces, work
C -0.60 -2.71 1.60 0.04 -0.02 -0.03 -2.39 2.69 -1.04 0.06
C -0.41 -3.08 0.32 -0.02 -0.09 -0.04 -2.11 4.33 1.91 0.21
C -0.85 -2.17 -0.81 0.06 0.02 0.00 -5.72 -1.88 0.52 0.19
N -1.71 -0.96 -0.50 -0.05 0.07 -0.05 7.13 -3.32 2.38 0.35
C -0.97 0.15 -0.19 0.06 -0.02 0.03 -11.24 1.25 -1.63 0.37
C 0.22 0.35 -0.01 -0.06 -0.02 -0.03 10.55 1.04 1.85 0.35
Si 0.93 2.11 0.32 -0.07 0.07 -0.02 2.23 -2.60 0.69 0.18
C 0.28 2.80 1.89 0.01 0.01 0.00 -1.74 0.97 0.34 0.00
C 0.68 3.23 -1.08 0.03 0.03 0.01 -1.50 -1.59 -1.44 0.05
C 2.84 1.84 0.60 -0.01 -0.01 0.05 -0.10 -0.38 -2.08 0.05
C -1.78 -3.10 -1.77 0.00 -0.03 -0.08 3.66 1.63 2.82 0.14
O -2.91 -2.86 -1.97 0.00 -0.03 0.03 -2.66 0.14 -1.05 0.02
O -1.10 -4.19 -2.14 0.02 -0.02 -0.04 -0.55 -0.61 -0.78 -0.02
H -0.22 -3.23 2.41 0.02 0.06 -0.02 0.71 -1.08 1.34 0.04
H -1.26 -1.78 1.85 -0.01 0.05 -0.03 1.44 -1.91 -0.62 0.05
H 0.21 -3.84 0.14 -0.02 0.00 0.03 2.17 -3.00 -1.16 0.04
H -0.03 -1.96 -1.35 0.01 -0.05 0.08 3.08 1.28 -2.09 0.10
H -2.53 -0.99 -0.92 0.04 0.00 -0.05 -4.42 0.37 -2.16 0.03
H -1.69 1.04 -0.11 0.03 0.03 0.10 0.79 -0.93 -0.20 0.01
H 0.93 -0.54 0.01 0.00 -0.04 -0.03 -0.73 1.26 -0.12 0.02
H 0.65 3.83 2.08 -0.02 0.04 0.00 -0.15 -0.64 -0.13 0.01
H -0.86 2.90 1.76 -0.05 0.03 -0.05 1.43 -0.18 0.52 0.05
H 0.52 2.17 2.77 0.03 0.00 0.01 -0.23 0.18 -0.36 0.01
H 1.14 4.15 -0.92 0.09 -0.05 -0.02 0.28 1.65 0.28 0.03
H 1.12 2.80 -2.01 0.03 -0.03 0.00 -0.43 0.15 0.55 0.01
H -0.44 3.27 -1.20 -0.01 -0.03 0.05 1.09 0.49 -0.20 0.02
H 3.10 1.10 1.38 0.02 -0.10 -0.01 -0.10 0.79 0.16 0.04
H 3.33 1.39 -0.34 0.03 -0.03 0.01 -0.87 0.64 1.05 0.02
H 3.30 2.85 0.68 -0.03 0.04 -0.05 -0.01 -0.71 0.57 0.03
H -1.74 -4.72 -2.65 0.00 -0.05 0.00 0.39 -0.05 0.10 0.00

Sum of the work: 2.47 eV. Energy above the relaxed shape: 2.45 eV

**C/N=C(\S)Cc1ccc(F)cc1**

22
positions, displacements, forces, work
C 3.77 -0.09 -0.42 0.00 0.00 0.00 0.01 -0.03 0.02 0.00
N 2.62 -0.74 0.18 0.00 0.00 0.00 0.01 0.02 0.02 0.00
C 1.54 -0.75 -0.47 0.00 0.00 0.00 -0.27 0.11 0.02 0.00
S 1.37 -0.02 -2.09 0.00 0.00 0.00 0.02 0.01 0.00 0.00
C 0.31 -1.42 0.11 0.00 0.00 0.00 -1.16 0.25 -0.36 0.00
C -0.92 -0.46 0.27 -0.10 -0.01 -0.05 7.68 1.05 4.01 0.49
C -2.05 -0.61 -0.32 0.00 0.00 0.00 -4.43 -0.95 -2.58 0.00
C -3.08 0.30 -0.14 0.00 0.00 0.00 -0.54 0.68 0.24 0.00
C -2.87 1.37 0.71 0.00 0.00 0.00 -0.46 -0.42 -0.49 0.00
F -3.86 2.26 0.89 0.00 0.00 0.00 0.03 0.02 0.03 0.00
C -1.67 1.57 1.37 0.00 0.00 0.00 0.72 -0.10 0.24 0.00
C -0.65 0.65 1.17 0.00 0.00 0.00 -1.46 -0.42 -0.93 0.00
H 4.14 -0.67 -1.27 0.00 0.00 0.00 0.00 0.00 -0.01 0.00
H 4.57 -0.02 0.31 0.00 0.00 0.00 -0.01 0.00 -0.01 0.00
H 3.52 0.92 -0.78 0.00 0.00 0.00 0.00 -0.01 0.00 0.00
H 0.04 -0.15 -2.15 0.00 0.00 0.00 0.00 -0.01 0.00 0.00
H -0.01 -2.22 -0.56 0.00 0.00 0.00 0.16 -0.14 -0.04 0.00
H 0.63 -1.86 1.05 0.00 0.00 0.00 -0.18 0.14 0.05 0.00
H -2.20 -1.46 -0.98 0.00 0.00 0.00 -0.11 -0.01 -0.06 0.00
H -4.04 0.19 -0.63 0.00 0.00 0.00 -0.01 0.02 0.01 0.00
H -1.55 2.42 2.02 0.00 0.00 0.00 -0.02 0.03 0.01 0.00
H 0.30 0.79 1.67 0.00 0.00 0.00 0.01 -0.25 -0.17 0.00

Sum of the work: 0.49 eV. Energy above the relaxed shape: 0.45 eV